Calculated reaction enthalpies from bond strengths (gas phase, 298.15 K, bond dissociation enthalpies in kJ/mol, machine-learned potential, ±2 kJ/mol)

CC(=O)SCC(=O)O + O → O=C(O)CO + CC(=O)S; broken C-S in CC(=O)SCC(=O)O 298.5, O-H in O 496.4; formed C-O in O=C(O)CO 379.1, S-H in CC(=O)S 370.5; ΔH 794.9 - 749.6 = 45.3 kJ/mol